**Calculated conformers (isolated molecules, atoms numbered as in the SMILES, hydrogens last, machine-learned potential, ±0.1 kcal/mol)**

N#CNC(=O)N1CC[C@H]1C/C=C/c1ccc(F)c(Br)c1N:

| conformer | shape | ΔE (kcal/mol) |
| --- | --- | --- |
| 1 | C2-N3-C4-O5 179°; N3-C4-N6-C7 174°; C8-C9-C10-C11 165°; C9-C10-C11-C12 -104°; C11-C12-C13-C14 50° | 0.00 |
| 2 | C2-N3-C4-O5 3°; N3-C4-N6-C7 22°; C8-C9-C10-C11 55°; C9-C10-C11-C12 108°; C11-C12-C13-C14 -45° | 1.63 |
| 3 | C2-N3-C4-O5 -153°; N3-C4-N6-C7 21°; C8-C9-C10-C11 46°; C9-C10-C11-C12 99°; C11-C12-C13-C14 -42° | 2.03 |
| 4 | C2-N3-C4-O5 156°; N3-C4-N6-C7 -36°; C8-C9-C10-C11 53°; C9-C10-C11-C12 -113°; C11-C12-C13-C14 -39° | 2.45 |
| 5 | C2-N3-C4-O5 159°; N3-C4-N6-C7 -37°; C8-C9-C10-C11 -72°; C9-C10-C11-C12 116°; C11-C12-C13-C14 -37° | 2.86 |

N#CNC(=O)N1CC[C@H]1C/C=C\c1ccc(F)c(Br)c1N:

| conformer | shape | ΔE (kcal/mol) |
| --- | --- | --- |
| 1 | C2-N3-C4-O5 9°; N3-C4-N6-C7 -34°; C8-C9-C10-C11 170°; C9-C10-C11-C12 -96°; C11-C12-C13-C14 -59°; hydrogen bond N21-H···O5 2.25 Å | 0.00 |
| 2 | C2-N3-C4-O5 159°; N3-C4-N6-C7 -171°; C8-C9-C10-C11 -84°; C9-C10-C11-C12 -117°; C11-C12-C13-C14 -63° | 1.38 |
| 3 | C2-N3-C4-O5 158°; N3-C4-N6-C7 -170°; C8-C9-C10-C11 -75°; C9-C10-C11-C12 113°; C11-C12-C13-C14 -121° | 1.65 |
| 4 | C2-N3-C4-O5 131°; N3-C4-N6-C7 -8°; C8-C9-C10-C11 77°; C9-C10-C11-C12 -90°; C11-C12-C13-C14 -60° | 1.85 |
| 5 | C2-N3-C4-O5 141°; N3-C4-N6-C7 -24°; C8-C9-C10-C11 84°; C9-C10-C11-C12 -85°; C11-C12-C13-C14 -57° | 1.97 |